**Calculated effects of one substituent (gas phase, 298.15 K, ±0.02 eV)**

**Bond dissociation enthalpy**

substituent	molecule	product	bond dissociation enthalpy (eV)
hydroxymethyl	O=NOCC(O)CCO	O=NOC[C](O)CCO + [H]	4.015
tert-butyl	CC(C)(C)CC(O)CON=O	CC(C)(C)C[C](O)CON=O + [H]	4.020
mercapto	O=NOCC(O)CS	O=NOC[C](O)CS + [H]	4.035
methoxycarbonyl	COC(=O)CC(O)CON=O	COC(=O)C[C](O)CON=O + [H]	4.049
benzyl	O=NOCC(O)CCc1ccccc1	O=NOC[C](O)CCc1ccccc1 + [H]	4.059
fluoro	O=NOCC(O)CF	O=NOC[C](O)CF + [H]	4.067
H	CC(O)CON=O	C[C](O)CON=O + [H]	4.089
ethynyl	C#CCC(O)CON=O	C#CC[C](O)CON=O + [H]	4.138

**Deprotonation enthalpy**

substituent	molecule	product	deprotonation enthalpy (eV)
trifluoromethyl	O=CCC(O)C(F)(F)F	O=CCC([O-])C(F)(F)F	15.254
acetamido	CC(=O)NC(O)CC=O	CC(=O)NC([O-])CC=O	15.345
4-pyridyl	O=CCC(O)c1ccncc1	O=CCC([O-])c1ccncc1	15.369
difluoromethyl	O=CCC(O)C(F)F	O=CCC([O-])C(F)F	15.441
2-thienyl	O=CCC(O)c1cccs1	O=CCC([O-])c1cccs1	15.469
acetyl	CC(=O)C(O)CC=O	CC(=O)C([O-])CC=O	15.484
phenyl	O=CCC(O)c1ccccc1	O=CCC([O-])c1ccccc1	15.586
fluoromethyl	O=CCC(O)CF	O=CCC([O-])CF	15.596
ethynyl	C#CC(O)CC=O	C#CC([O-])CC=O	15.596
benzyl	O=CCC(O)Cc1ccccc1	O=CCC([O-])Cc1ccccc1	15.666
4-methoxyphenyl	COc1ccc(C(O)CC=O)cc1	COc1ccc(C([O-])CC=O)cc1	15.668
4-aminophenyl	Nc1ccc(C(O)CC=O)cc1	Nc1ccc(C([O-])CC=O)cc1	15.673
amino	NC(O)CC=O	NC([O-])CC=O	15.716
isopropenyl	C=C(C)C(O)CC=O	C=C(C)C([O-])CC=O	15.721
propynyl	CC#CC(O)CC=O	CC#CC([O-])CC=O	15.721
allyl	C=CCC(O)CC=O	C=CCC([O-])CC=O	15.736
cyclopropyl	O=CCC(O)C1CC1	O=CCC([O-])C1CC1	15.745
cyclobutyl	O=CCC(O)C1CCC1	O=CCC([O-])C1CCC1	15.768
ethyl	CCC(O)CC=O	CCC([O-])CC=O	15.852
H	O=CCCO	O=CCC[O-]	15.997